Conformers (calculated, gas phase, atoms numbered as in the SMILES, hydrogens last, machine-learned potential, ±0.4 kJ/mol)

**O=C(N[C@H]1CCCNCC1)n1cccn1**

conformer: shape | energy above the lowest (kJ/mol)
1: O1-C2-N3-C4 1°; C2-N3-C4-C5 -60°; O1-C2-N11-C12 -1° | 0.0
2: O1-C2-N3-C4 -1°; C2-N3-C4-C5 156°; O1-C2-N11-C12 -1° | 0.2
3: O1-C2-N3-C4 0°; C2-N3-C4-C5 153°; O1-C2-N11-C12 -1° | 3.0
4: O1-C2-N3-C4 1°; C2-N3-C4-C5 75°; O1-C2-N11-C12 0° | 3.5
5: O1-C2-N3-C4 -3°; C2-N3-C4-C5 -70°; O1-C2-N11-C12 0° | 4.3

**O=C(N[C@H]1CCCO1)[C@@H]1CCCOCC1**

1: O1-C2-N3-C4 -10°; C2-N3-C4-C5 79°; O1-C2-C9-C10 73° | 0.0
2: O1-C2-N3-C4 -10°; C2-N3-C4-C5 79°; O1-C2-C9-C10 75° | 0.6
3: O1-C2-N3-C4 9°; C2-N3-C4-C5 -50°; O1-C2-C9-C10 73° | 6.2
4: O1-C2-N3-C4 -10°; C2-N3-C4-C5 81°; O1-C2-C9-C10 -154° | 6.7
5: O1-C2-N3-C4 -8°; C2-N3-C4-C5 78°; O1-C2-C9-C10 45° | 9.4

**O=C(N[C@H]1CCCO1)N[C@H]1CCC[C@H]2CCNCCC[C@H]21**

1: O1-C2-N3-C4 16°; C2-N3-C4-C5 -64°; O1-C2-N9-C10 0°; C2-N9-C10-C11 154°; N9 on C10 equatorial; C15 on C14 equatorial; C20 on C21 axial | 0.0
2: O1-C2-N3-C4 -15°; C2-N3-C4-C5 73°; O1-C2-N9-C10 -12°; C2-N9-C10-C11 163°; N9 on C10 equatorial; C15 on C14 equatorial; C20 on C21 axial | 0.2
3: O1-C2-N3-C4 -13°; C2-N3-C4-C5 73°; O1-C2-N9-C10 -12°; C2-N9-C10-C11 168°; N9 on C10 equatorial; C15 on C14 equatorial; C20 on C21 axial | 2.7
4: O1-C2-N3-C4 -15°; C2-N3-C4-C5 75°; O1-C2-N9-C10 -5°; C2-N9-C10-C11 -36°; N9 on C10 equatorial; C15 on C14 equatorial; C20 on C21 axial | 17.5

**O=C(N[C@@H]1CCCO1)N[C@H]1CCC[C@@H]2CCNCCC[C@H]21**

1: O1-C2-N3-C4 15°; C2-N3-C4-C5 -83°; O1-C2-N9-C10 166°; C2-N9-C10-C11 94°; N9 on C10 axial; C15 on C14 equatorial; C20 on C21 equatorial | 0.0
2: O1-C2-N3-C4 153°; C2-N3-C4-C5 -174°; O1-C2-N9-C10 2°; C2-N9-C10-C11 135°; hydrogen bond N9-H···O8 2.06 Å | 9.0
3: O1-C2-N3-C4 20°; C2-N3-C4-C5 -159°; O1-C2-N9-C10 7°; C2-N9-C10-C11 123°; N9 on C10 axial; C15 on C14 equatorial; C20 on C21 equatorial | 11.3
4: O1-C2-N3-C4 18°; C2-N3-C4-C5 -155°; O1-C2-N9-C10 9°; C2-N9-C10-C11 105°; N9 on C10 axial; C15 on C14 equatorial; C20 on C21 equatorial | 11.9
5: O1-C2-N3-C4 15°; C2-N3-C4-C5 -74°; O1-C2-N9-C10 12°; C2-N9-C10-C11 82° | 18.8

**O=C(N[C@H]1CCCO1)c1ncnnc1CCO**

1: O1-C2-N3-C4 -8°; C2-N3-C4-C5 159°; O1-C2-C9-N10 172°; N13-C14-C15-C16 -89°; C14-C15-C16-O17 -55°; hydrogen bond O17-H···O1 1.99 Å | 0.0
2: O1-C2-N3-C4 -7°; C2-N3-C4-C5 77°; O1-C2-C9-N10 174°; N13-C14-C15-C16 102°; C14-C15-C16-O17 -51° | 5.9
3: O1-C2-N3-C4 -6°; C2-N3-C4-C5 79°; O1-C2-C9-N10 178°; N13-C14-C15-C16 7°; C14-C15-C16-O17 -67°; hydrogen bond O17-H···N13 2.15 Å | 5.9
4: O1-C2-N3-C4 10°; C2-N3-C4-C5 -50°; O1-C2-C9-N10 -175°; N13-C14-C15-C16 4°; C14-C15-C16-O17 -66°; hydrogen bond O17-H···N13 2.17 Å | 6.4
5: O1-C2-N3-C4 11°; C2-N3-C4-C5 -52°; O1-C2-C9-N10 -175°; N13-C14-C15-C16 -8°; C14-C15-C16-O17 67°; hydrogen bond O17-H···N13 2.15 Å | 6.5

**O=C(N[C@H]1CCCO1)n1cnc([C@H](O)N2CC[C@H]3CCC[C@@H]32)n1**

1: O1-C2-N3-C4 -10°; C2-N3-C4-C5 154°; O1-C2-N9-C10 0°; N11-C12-C13-O14 22°; C12-C13-O14-H34 -22°; hydrogen bond O14-H···N11 2.12 Å | 0.0
2: O1-C2-N3-C4 10°; C2-N3-C4-C5 -59°; O1-C2-N9-C10 1°; N11-C12-C13-O14 27°; C12-C13-O14-H34 -26°; hydrogen bond O14-H···N11 2.16 Å | 0.1
3: O1-C2-N3-C4 -8°; C2-N3-C4-C5 146°; O1-C2-N9-C10 -1°; N11-C12-C13-O14 48°; C12-C13-O14-H34 -58° | 0.7
4: O1-C2-N3-C4 -10°; C2-N3-C4-C5 153°; O1-C2-N9-C10 -1°; N11-C12-C13-O14 -15°; C12-C13-O14-H34 13°; hydrogen bond O14-H···N11 2.07 Å | 0.9
5: O1-C2-N3-C4 -8°; C2-N3-C4-C5 79°; O1-C2-N9-C10 0°; N11-C12-C13-O14 49°; C12-C13-O14-H34 -163° | 7.5